Computed conformers (isolated molecules, atoms numbered as in the SMILES, hydrogens last, ±0.4 kJ/mol)

O=C(O)[C@@H](CO)C(F)F:

conformer: shape, ΔE (kJ/mol)
- 1: O1-C2-O3-H10 -2°; O1-C2-C4-C5 -46°; C2-C4-C5-O6 65°; C4-C5-O6-H14 -55°; C2-C4-C7-F8 175°; hydrogen bond O6-H···O1 2.07 Å, 0.00
- 2: O1-C2-O3-H10 3°; O1-C2-C4-C5 -124°; C2-C4-C5-O6 45°; C4-C5-O6-H14 66°; C2-C4-C7-F8 164°, 4.27
- 3: O1-C2-O3-H10 173°; O1-C2-C4-C5 163°; C2-C4-C5-O6 51°; C4-C5-O6-H14 67°; C2-C4-C7-F8 170°; hydrogen bond O3-H···O6 1.77 Å, 6.81
- 4: O1-C2-O3-H10 0°; O1-C2-C4-C5 -85°; C2-C4-C5-O6 -162°; C4-C5-O6-H14 -60°; C2-C4-C7-F8 -173°, 6.84
- 5: O1-C2-O3-H10 2°; O1-C2-C4-C5 113°; C2-C4-C5-O6 72°; C4-C5-O6-H14 -58°; C2-C4-C7-F8 53°, 7.60

15
O=C(O)[C@@H](CO)C(F)F conformer 1, 0.00 kJ/mol
O 0.6325 -0.3251 -1.8666
C 0.3886 -0.9259 -0.8467
O 0.4817 -2.2549 -0.7460
C -0.0312 -0.2630 0.4410
C 0.8760 0.9374 0.7346
O 0.7406 1.9644 -0.2189
C -1.4760 0.1830 0.3243
F -1.8831 0.6709 1.5209
F -2.2630 -0.8866 0.0357
H 0.7413 -2.5840 -1.6172
H 0.0231 -0.9860 1.2540
H 1.9106 0.5907 0.8086
H 0.5904 1.3602 1.6945
H 0.9027 1.5730 -1.0846
H -1.6340 0.9457 -0.4335

15
O=C(O)[C@@H](CO)C(F)F conformer 2, 4.27 kJ/mol
O -0.2378 -0.0083 -2.2280
C -0.5956 0.4684 -1.1843
O -1.7845 1.0653 -1.0088
C 0.2250 0.5007 0.0818
C -0.5334 -0.1633 1.2370
O -1.1280 -1.3851 0.8576
C 1.5849 -0.1203 -0.1560
F 2.4159 0.2371 0.8580
F 1.5055 -1.4819 -0.1251
H -2.2635 0.9800 -1.8430
H 0.3989 1.5481 0.3390
H 0.1462 -0.2871 2.0827
H -1.3478 0.4875 1.5410
H -0.4254 -2.0047 0.6487
H 2.0394 0.1636 -1.1008

15
O=C(O)[C@@H](CO)C(F)F conformer 3, 6.81 kJ/mol
O -2.0356 -0.0280 1.6527
C -0.9016 0.1704 1.3127
O 0.0929 0.2876 2.1902
C -0.5487 0.2844 -0.1739
C 0.7953 0.9283 -0.5054
O 1.8856 0.3608 0.2185
C -0.7061 -1.0837 -0.8041
F -0.6148 -0.9829 -2.1530
F 0.3180 -1.9025 -0.4089
H 0.9424 0.3300 1.7102
H -1.3397 0.8973 -0.6084
H 0.9739 0.8715 -1.5786
H 0.7722 1.9767 -0.2190
H 2.0110 -0.5423 -0.0858
H -1.6448 -1.5677 -0.5472

15
O=C(O)[C@@H](CO)C(F)F conformer 4, 6.84 kJ/mol
O 1.1013 -1.8542 -0.7012
C 0.1496 -1.4837 -0.0649
O -0.5619 -2.2883 0.7395
C -0.3456 -0.0606 -0.0178
C 0.4552 0.6975 1.0560
O -0.1731 1.8862 1.4658
C -0.1654 0.5564 -1.3842
F -0.4556 1.8917 -1.3317
F -1.0318 0.0016 -2.2634
H -0.1516 -3.1617 0.6918
H -1.4001 -0.0398 0.2520
H 0.5292 0.0742 1.9445
H 1.4697 0.8783 0.6870
H -0.2639 2.4579 0.7005
H 0.8439 0.4445 -1.7739

O=C(O)[C@@H](CO)COc1ccccc1:

- 1: O1-C2-O3-H15 -1°; O1-C2-C4-C5 4°; C2-C4-C5-O6 -63°; C4-C5-O6-H19 69°; C2-C4-C7-O8 -58°; hydrogen bond O6-H···O1 2.16 Å, 0.00
- 2: O1-C2-O3-H15 -1°; O1-C2-C4-C5 -55°; C2-C4-C5-O6 66°; C4-C5-O6-H19 -51°; C2-C4-C7-O8 63°; hydrogen bond O6-H···O1 2.08 Å, 3.22
- 3: O1-C2-O3-H15 -1°; O1-C2-C4-C5 3°; C2-C4-C5-O6 -174°; C4-C5-O6-H19 -174°; C2-C4-C7-O8 -58°, 7.00
- 4: O1-C2-O3-H15 2°; O1-C2-C4-C5 -126°; C2-C4-C5-O6 58°; C4-C5-O6-H19 178°; C2-C4-C7-O8 174°, 7.51
- 5: O1-C2-O3-H15 0°; O1-C2-C4-C5 -124°; C2-C4-C5-O6 -76°; C4-C5-O6-H19 58°; C2-C4-C7-O8 172°, 8.23